## Bond dissociation enthalpy by substituent (calculated, isolated molecules, 298.15 K, ±2 kJ/mol)

| substituent | molecule | product | bond dissociation enthalpy (kJ/mol) |
| --- | --- | --- | --- |
| formyl | CC(=O)c1cccc(C(=O)OCC=O)c1 | CC(=O)c1cccc(C(=O)O[CH]C=O)c1 + [H] | 369.7 |
| acetyl | CC(=O)COC(=O)c1cccc(C(C)=O)c1 | CC(=O)[CH]OC(=O)c1cccc(C(C)=O)c1 + [H] | 376.5 |
| cyano | CC(=O)c1cccc(C(=O)OCC#N)c1 | CC(=O)c1cccc(C(=O)O[CH]C#N)c1 + [H] | 378.2 |
| carboxy | CC(=O)c1cccc(C(=O)OCC(=O)O)c1 | CC(=O)c1cccc(C(=O)O[CH]C(=O)O)c1 + [H] | 385.6 |
| methoxycarbonyl | COC(=O)COC(=O)c1cccc(C(C)=O)c1 | COC(=O)[CH]OC(=O)c1cccc(C(C)=O)c1 + [H] | 386.8 |
| carbamoyl | CC(=O)c1cccc(C(=O)OCC(N)=O)c1 | CC(=O)c1cccc(C(=O)O[CH]C(N)=O)c1 + [H] | 388.4 |
| methylthio | CSCOC(=O)c1cccc(C(C)=O)c1 | CS[CH]OC(=O)c1cccc(C(C)=O)c1 + [H] | 394.6 |
| dimethylamino | CC(=O)c1cccc(C(=O)OCN(C)C)c1 | CC(=O)c1cccc(C(=O)O[CH]N(C)C)c1 + [H] | 400.7 |
| cyclopropyl | CC(=O)c1cccc(C(=O)OCC2CC2)c1 | CC(=O)c1cccc(C(=O)O[CH]C2CC2)c1 + [H] | 401.9 |
| mercapto | CC(=O)c1cccc(C(=O)OCS)c1 | CC(=O)c1cccc(C(=O)O[CH]S)c1 + [H] | 404.6 |
| methyl | CCOC(=O)c1cccc(C(C)=O)c1 | C[CH]OC(=O)c1cccc(C(C)=O)c1 + [H] | 408.8 |
| ethyl | CCCOC(=O)c1cccc(C(C)=O)c1 | CC[CH]OC(=O)c1cccc(C(C)=O)c1 + [H] | 410.5 |
| methoxy | COCOC(=O)c1cccc(C(C)=O)c1 | CO[CH]OC(=O)c1cccc(C(C)=O)c1 + [H] | 411.2 |
| chloro | CC(=O)c1cccc(C(=O)OCCl)c1 | CC(=O)c1cccc(C(=O)O[CH]Cl)c1 + [H] | 411.2 |
| tert-butyl | CC(=O)c1cccc(C(=O)OCC(C)(C)C)c1 | CC(=O)c1cccc(C(=O)O[CH]C(C)(C)C)c1 + [H] | 412.9 |
| bromo | CC(=O)c1cccc(C(=O)OCBr)c1 | CC(=O)c1cccc(C(=O)O[CH]Br)c1 + [H] | 414.6 |
| H | COC(=O)c1cccc(C(C)=O)c1 | [CH2]OC(=O)c1cccc(C(C)=O)c1 + [H] | 415.7 |
| acetamido | CC(=O)NCOC(=O)c1cccc(C(C)=O)c1 | CC(=O)N[CH]OC(=O)c1cccc(C(C)=O)c1 + [H] | 416.3 |
| nitro | CC(=O)c1cccc(C(=O)OC[N+](=O)[O-])c1 | CC(=O)c1cccc(C(=O)O[CH][N+](=O)[O-])c1 + [H] | 418.5 |
| hydroxymethyl | CC(=O)c1cccc(C(=O)OCCO)c1 | CC(=O)c1cccc(C(=O)O[CH]CO)c1 + [H] | 418.7 |

| substituent | molecule | product | bond dissociation enthalpy (kJ/mol) |
| --- | --- | --- | --- |
| fluoro | CS(=O)(=O)COCOCF | CS(=O)(=O)CO[CH]OCF + [H] | 412.3 |
| isopropyl | CC(C)COCOCS(C)(=O)=O | CC(C)CO[CH]OCS(C)(=O)=O + [H] | 413.4 |
| cyclopropyl | CS(=O)(=O)COCOCC1CC1 | CS(=O)(=O)CO[CH]OCC1CC1 + [H] | 414.2 |
| vinyl | C=CCOCOCS(C)(=O)=O | C=CCO[CH]OCS(C)(=O)=O + [H] | 414.4 |
| H | COCOCS(C)(=O)=O | CO[CH]OCS(C)(=O)=O + [H] | 415.6 |
| methoxy | COCOCOCS(C)(=O)=O | COCO[CH]OCS(C)(=O)=O + [H] | 415.7 |
| dihydroxyboryl | CS(=O)(=O)COCOCB(O)O | CS(=O)(=O)CO[CH]OCB(O)O + [H] | 416.4 |

| substituent | molecule | product | bond dissociation enthalpy (kJ/mol) |
| --- | --- | --- | --- |
| acetyl | COC(=O)c1cc2cccc(C(C)=O)c2[nH]1 | COC(=O)c1cc2[c]ccc(C(C)=O)c2[nH]1 + [H] | 473.7 |
| methoxycarbonyl | COC(=O)c1cc2cccc(C(=O)OC)c2[nH]1 | COC(=O)c1cc2[c]ccc(C(=O)OC)c2[nH]1 + [H] | 473.7 |
| carboxy | COC(=O)c1cc2cccc(C(=O)O)c2[nH]1 | COC(=O)c1cc2[c]ccc(C(=O)O)c2[nH]1 + [H] | 473.8 |
| aminomethyl | COC(=O)c1cc2cccc(CN)c2[nH]1 | COC(=O)c1cc2[c]ccc(CN)c2[nH]1 + [H] | 474.2 |
| methylsulfonyl | COC(=O)c1cc2cccc(S(C)(=O)=O)c2[nH]1 | COC(=O)c1cc2[c]ccc(S(C)(=O)=O)c2[nH]1 + [H] | 474.3 |
| hydroxymethyl | COC(=O)c1cc2cccc(CO)c2[nH]1 | COC(=O)c1cc2[c]ccc(CO)c2[nH]1 + [H] | 474.4 |
| methylthio | COC(=O)c1cc2cccc(SC)c2[nH]1 | COC(=O)c1cc2[c]ccc(SC)c2[nH]1 + [H] | 474.5 |
| cyclopropyl | COC(=O)c1cc2cccc(C3CC3)c2[nH]1 | COC(=O)c1cc2[c]ccc(C3CC3)c2[nH]1 + [H] | 474.7 |
| isopropyl | COC(=O)c1cc2cccc(C(C)C)c2[nH]1 | COC(=O)c1cc2[c]ccc(C(C)C)c2[nH]1 + [H] | 474.9 |
| methyl | COC(=O)c1cc2cccc(C)c2[nH]1 | COC(=O)c1cc2[c]ccc(C)c2[nH]1 + [H] | 475.0 |
| ethynyl | C#Cc1cccc2cc(C(=O)OC)[nH]c12 | C#Cc1cc[c]c2cc(C(=O)OC)[nH]c12 + [H] | 475.0 |
| tert-butyl | COC(=O)c1cc2cccc(C(C)(C)C)c2[nH]1 | COC(=O)c1cc2[c]ccc(C(C)(C)C)c2[nH]1 + [H] | 475.1 |
| vinyl | C=Cc1cccc2cc(C(=O)OC)[nH]c12 | C=Cc1cc[c]c2cc(C(=O)OC)[nH]c12 + [H] | 475.1 |
| trifluoromethyl | COC(=O)c1cc2cccc(C(F)(F)F)c2[nH]1 | COC(=O)c1cc2[c]ccc(C(F)(F)F)c2[nH]1 + [H] | 475.1 |
| cyano | COC(=O)c1cc2cccc(C#N)c2[nH]1 | COC(=O)c1cc2[c]ccc(C#N)c2[nH]1 + [H] | 475.4 |
| nitro | COC(=O)c1cc2cccc([N+](=O)[O-])c2[nH]1 | COC(=O)c1cc2[c]ccc([N+](=O)[O-])c2[nH]1 + [H] | 475.9 |
| dimethylamino | COC(=O)c1cc2cccc(N(C)C)c2[nH]1 | COC(=O)c1cc2[c]ccc(N(C)C)c2[nH]1 + [H] | 476.4 |
| acetamido | COC(=O)c1cc2cccc(NC(C)=O)c2[nH]1 | COC(=O)c1cc2[c]ccc(NC(C)=O)c2[nH]1 + [H] | 476.5 |
| chloro | COC(=O)c1cc2cccc(Cl)c2[nH]1 | COC(=O)c1cc2[c]ccc(Cl)c2[nH]1 + [H] | 476.7 |
| fluoro | COC(=O)c1cc2cccc(F)c2[nH]1 | COC(=O)c1cc2[c]ccc(F)c2[nH]1 + [H] | 478.0 |